Calculated conformers (isolated molecules, atoms numbered as in the SMILES, hydrogens last, ±0.4 kJ/mol)

**C=C[C@@H](S/C=C/CC)c1ccc(F)cc1**

conformer: shape | relative energy (kJ/mol)
- 1: C1-C2-C3-S4 -127°; C2-C3-S4-C5 -174°; C3-S4-C5-C6 135°; C5-C6-C7-C8 2°; C2-C3-C9-C10 -70° | 0.00
- 2: C1-C2-C3-S4 112°; C2-C3-S4-C5 175°; C3-S4-C5-C6 135°; C5-C6-C7-C8 122°; C2-C3-C9-C10 116° | 0.60
- 3: C1-C2-C3-S4 109°; C2-C3-S4-C5 172°; C3-S4-C5-C6 130°; C5-C6-C7-C8 3°; C2-C3-C9-C10 120° | 0.63
- 4: C1-C2-C3-S4 110°; C2-C3-S4-C5 174°; C3-S4-C5-C6 131°; C5-C6-C7-C8 119°; C2-C3-C9-C10 -62° | 0.64
- 5: C1-C2-C3-S4 110°; C2-C3-S4-C5 175°; C3-S4-C5-C6 134°; C5-C6-C7-C8 -114°; C2-C3-C9-C10 117° | 0.75

**C=C[C@@H](S/C=C\CC)c1ccc(F)cc1**

- 1: C1-C2-C3-S4 114°; C2-C3-S4-C5 -63°; C3-S4-C5-C6 -153°; C5-C6-C7-C8 -99°; C2-C3-C9-C10 114° | 0.00
- 2: C1-C2-C3-S4 110°; C2-C3-S4-C5 174°; C3-S4-C5-C6 -178°; C5-C6-C7-C8 -111°; C2-C3-C9-C10 109° | 3.45

**C[Si](C)(C)C[C@@](N)(C#N)C(N)=O**

- 1: C1-Si2-C5-C6 165°; Si2-C5-C6-N7 172°; C5-C6-N7-H24 46°; C5-C6-C10-N11 92°; C6-C10-N11-H26 -178° | 0.00
- 2: C1-Si2-C5-C6 41°; Si2-C5-C6-N7 -74°; C5-C6-N7-H24 49°; C5-C6-C10-N11 100°; C6-C10-N11-H26 -1° | 4.41
- 3: C1-Si2-C5-C6 -165°; Si2-C5-C6-N7 67°; C5-C6-N7-H24 -82°; C5-C6-C10-N11 -89°; C6-C10-N11-H26 -179° | 7.37
- 4: C1-Si2-C5-C6 34°; Si2-C5-C6-N7 55°; C5-C6-N7-H24 -48°; C5-C6-C10-N11 152°; C6-C10-N11-H26 174° | 9.96
- 5: C1-Si2-C5-C6 -27°; Si2-C5-C6-N7 -165°; C5-C6-N7-H24 -53°; C5-C6-C10-N11 175°; C6-C10-N11-H26 -175° | 12.50

**C(=C/[C@@H]1CO[C@@H](NCc2nn[nH]n2)C1)/c1ncccn1**

- 1: C1-C2-C3-C4 -164°; O5-C6-N7-C8 -57°; C6-N7-C8-C9 178°; N7-C8-C9-N10 -52°; C2-C1-C15-N16 175° | 0.00
- 2: C1-C2-C3-C4 -161°; O5-C6-N7-C8 -58°; C6-N7-C8-C9 178°; N7-C8-C9-N10 138°; C2-C1-C15-N16 171° | 2.14
- 3: C1-C2-C3-C4 -165°; O5-C6-N7-C8 -59°; C6-N7-C8-C9 178°; N7-C8-C9-N10 134°; C2-C1-C15-N16 174° | 2.22
- 4: C1-C2-C3-C4 -94°; O5-C6-N7-C8 -67°; C6-N7-C8-C9 -66°; N7-C8-C9-N10 -36°; C2-C1-C15-N16 18° | 2.71
- 5: C1-C2-C3-C4 -149°; O5-C6-N7-C8 -69°; C6-N7-C8-C9 -173°; N7-C8-C9-N10 47°; C2-C1-C15-N16 164° | 3.49

**C(=C\[C@@H]1CO[C@@H](NCc2nn[nH]n2)C1)/c1ncccn1**

- 1: C1-C2-C3-C4 -123°; O5-C6-N7-C8 -58°; C6-N7-C8-C9 176°; N7-C8-C9-N10 134°; C2-C1-C15-N16 -2° | 0.00
- 2: C1-C2-C3-C4 -11°; O5-C6-N7-C8 -49°; C6-N7-C8-C9 76°; N7-C8-C9-N10 36°; C2-C1-C15-N16 179° | 0.79
- 3: C1-C2-C3-C4 -10°; O5-C6-N7-C8 -57°; C6-N7-C8-C9 176°; N7-C8-C9-N10 -56°; C2-C1-C15-N16 178° | 3.38
- 4: C1-C2-C3-C4 124°; O5-C6-N7-C8 -50°; C6-N7-C8-C9 77°; N7-C8-C9-N10 -147°; C2-C1-C15-N16 180° | 3.94
- 5: C1-C2-C3-C4 125°; O5-C6-N7-C8 -65°; C6-N7-C8-C9 -65°; N7-C8-C9-N10 -40°; C2-C1-C15-N16 0° | 4.72

**O=C1NC(=O)[C@@H](c2ccco2)[C@@H]1CO**

- 1: C4-C6-C7-C8 -116°; C6-C12-C13-O14 176°; C12-C13-O14-H23 52°; hydrogen bond O14-H···O1 2.12 Å | 0.00
- 2: C4-C6-C7-C8 -12°; C6-C12-C13-O14 -53°; C12-C13-O14-H23 -167° | 3.06
- 3: C4-C6-C7-C8 10°; C6-C12-C13-O14 76°; C12-C13-O14-H23 -51° | 7.02
- 4: C4-C6-C7-C8 -13°; C6-C12-C13-O14 64°; C12-C13-O14-H23 180° | 12.69
- 5: C4-C6-C7-C8 0°; C6-C12-C13-O14 160°; C12-C13-O14-H23 159° | 21.23